Conformers of CN(C)C(=C=O)Cc1ccc(N)cc1, calculated (isolated molecules, atoms numbered as in the SMILES, hydrogens last, ±0.4 kJ/mol)

{"conformer": "1", "shape": "C1-N2-C4-C5 -83°; N2-C4-C7-C8 -63°; C4-C7-C8-C9 -77°; C10-C11-N12-H25 -156°", "relative_energy_kj_per_mol": 0.0}
{"conformer": "2", "shape": "C1-N2-C4-C5 -93°; N2-C4-C7-C8 -178°; C4-C7-C8-C9 -92°; C10-C11-N12-H25 -156°", "relative_energy_kj_per_mol": 1.0}
{"conformer": "3", "shape": "C1-N2-C4-C5 -85°; N2-C4-C7-C8 64°; C4-C7-C8-C9 -105°; C10-C11-N12-H25 27°", "relative_energy_kj_per_mol": 2.8}
{"conformer": "4", "shape": "C1-N2-C4-C5 41°; N2-C4-C7-C8 64°; C4-C7-C8-C9 -112°; C10-C11-N12-H25 -27°", "relative_energy_kj_per_mol": 2.9}
{"conformer": "5", "shape": "C1-N2-C4-C5 -35°; N2-C4-C7-C8 -65°; C4-C7-C8-C9 126°; C10-C11-N12-H25 -27°", "relative_energy_kj_per_mol": 3.2}